## Computed enthalpies of homolysis (isolated molecules, 298.15 K, from a machine-learned potential, ±0.4 kcal/mol)

### CC(C)(CC=O)C(N)=O

bond  radicals formed                              enthalpy of homolysis (kcal/mol)
C-C   C[C](C)C(N)=O + [CH2]C=O                     74.6
C-C   methyl radical, [CH3] + C[C](CC=O)C(N)=O     81.9
C-C   [CH2]C(C)(C)C(N)=O + formyl radical, [CH]=O  84.0
C-C   C[C](C)CC=O + N[C]=O                         84.2
C-H   CC(C)(C[C]=O)C(N)=O + hydrogen atom, [H]     89.7
C-H   CC(C)([CH]C=O)C(N)=O + hydrogen atom, [H]    90.7
C-N   CC(C)([C]=O)CC=O + amino radical, [NH2]      99.0
C-H   [CH2]C(C)(CC=O)C(N)=O + hydrogen atom, [H]   101.0
N-H   CC(C)(CC=O)C([NH])=O + hydrogen atom, [H]    113.6

### NCP(=O)(O)O

bond  radicals formed                        enthalpy of homolysis (kcal/mol)
C-P   [CH2]N + O=[P](O)O                     84.0
C-N   amino radical, [NH2] + [CH2]P(=O)(O)O  85.0
C-H   N[CH]P(=O)(O)O + hydrogen atom, [H]    87.8
N-H   [NH]CP(=O)(O)O + hydrogen atom, [H]    101.2
O-H   NCP([O])(=O)O + hydrogen atom, [H]     115.2
O-P   NC[P](=O)O + hydroxyl radical, [OH]    120.3

### ClCC=CC1CO1

bond  radicals formed                      enthalpy of homolysis (kcal/mol)
C-Cl  chlorine atom, [Cl] + [CH2]C=CC1CO1  68.7
C-H   Cl[CH]C=CC1CO1 + hydrogen atom, [H]  83.6
C-H   ClCC=C[C]1CO1 + hydrogen atom, [H]   92.9
C-C   [CH2]Cl + [CH]=CC1CO1                100.5
C-H   ClCC=CC1[CH]O1 + hydrogen atom, [H]  103.8
C-C   [CH]=CCCl + [CH]1CO1                 108.6
C-H   ClCC=[C]C1CO1 + hydrogen atom, [H]   110.2
C-H   ClC[C]=CC1CO1 + hydrogen atom, [H]   111.0

### CC(=O)OCC=CCl

bond  radicals formed                         enthalpy of homolysis (kcal/mol)
C-O   CC([O])=O + [CH2]C=CCl                  71.7
C-H   CC(=O)O[CH]C=CCl + hydrogen atom, [H]   82.6
C-C   methyl radical, [CH3] + O=[C]OCC=CCl    94.4
C-Cl  [CH]=CCOC(C)=O + chlorine atom, [Cl]    95.1
C-H   [CH2]C(=O)OCC=CCl + hydrogen atom, [H]  98.6
C-O   acetyl radical, C[C]=O + [O]CC=CCl      99.8
C-C   [CH2]OC(C)=O + [CH]=CCl                 100.6
C-H   CC(=O)OCC=[C]Cl + hydrogen atom, [H]    109.0
C-H   CC(=O)OC[C]=CCl + hydrogen atom, [H]    110.7

### C=C=CCC#N

bond  radicals formed                    enthalpy of homolysis (kcal/mol)
C-C   [CH]=C=C + [CH2]C#N                71.5
C-H   C=C=C[CH]C#N + hydrogen atom, [H]  82.0
C-H   [CH]=C=CCC#N + hydrogen atom, [H]  90.6
C-H   C=C=[C]CC#N + hydrogen atom, [H]   91.2
C-C   [CH2]C=C=C + [C]#N                 106.5

### N#CCC(=O)NCCO

bond  radicals formed                            enthalpy of homolysis (kcal/mol)
C-C   [CH2]C#N + O=[C]NCCO                       80.8
C-C   [CH2]NC(=O)CC#N + [CH2]O                   82.0
C-H   N#C[CH]C(=O)NCCO + hydrogen atom, [H]      91.8
C-H   N#CCC(=O)NC[CH]O + hydrogen atom, [H]      92.7
C-H   N#CCC(=O)N[CH]CO + hydrogen atom, [H]      94.3
C-O   [CH2]CNC(=O)CC#N + hydroxyl radical, [OH]  96.1
C-N   N#CC[C]=O + [NH]CCO                        100.6
C-N   N#CCC([NH])=O + [CH2]CO                    101.2
O-H   N#CCC(=O)NCC[O] + hydrogen atom, [H]       106.0
N-H   N#CCC(=O)[N]CCO + hydrogen atom, [H]       110.2
C-C   [C]#N + [CH2]C(=O)NCCO                     116.0

### CS(=O)C1CC1Cl

bond  radicals formed                         enthalpy of homolysis (kcal/mol)
C-S   methyl radical, [CH3] + O=[S]C1CC1Cl    54.4
C-S   C[S]=O + ClC1[CH]C1                     62.9
C-Cl  CS(=O)C1[CH]C1 + chlorine atom, [Cl]    91.3
C-H   [CH2]S(=O)C1CC1Cl + hydrogen atom, [H]  102.4
C-H   CS(=O)C1C[C]1Cl + hydrogen atom, [H]    106.4
C-H   CS(=O)[C]1CC1Cl + hydrogen atom, [H]    107.3
C-H   CS(=O)C1[CH]C1Cl + hydrogen atom, [H]   108.8

### NCC1CCOC1

bond  radicals formed                      enthalpy of homolysis (kcal/mol)
C-C   [CH2]N + [CH]1CCOC1                  80.3
C-N   amino radical, [NH2] + [CH2]C1CCOC1  85.5
C-H   N[CH]C1CCOC1 + hydrogen atom, [H]    92.2
C-H   NCC1[CH]OCC1 + hydrogen atom, [H]    93.3
C-H   NCC1C[CH]OC1 + hydrogen atom, [H]    93.4
C-H   NC[C]1CCOC1 + hydrogen atom, [H]     96.9
C-H   NCC1[CH]COC1 + hydrogen atom, [H]    98.7
N-H   [NH]CC1CCOC1 + hydrogen atom, [H]    99.2